Geometry and vibrations (calculated, gas phase, Å, at the energy minimum)

CNC[C@@H]1C[C@@H](C)[C@H](N)CCC[C@@]1(N)Oc1cccc(C#CN)c1, C19H30N4O:

Harmonic vibrations (cm^-1): 24, 31, 48, 66, 68, 72, 95, 106, 108, 127, 161, 171, 179, 194, 209, 212, 226, 238, 247, 274, 280, 286, 298, 322, 345, 360, 366, 401, 409, 417, 422, 428, 448, 450, 465, 481, 492, 535, 546, 559, 570, 584, 631, 644, 674, 700, 715, 732, 789, 805, 820, 831, 840, 856, 880, 893, 902, 912, 918, 922, 931, 943, 965, 982, 995, 1007, 1015, 1016, 1053, 1060, 1068, 1068, 1088, 1103, 1120, 1128, 1141, 1147, 1157, 1169, 1177, 1189, 1209, 1210, 1222, 1229, 1260, 1275, 1283, 1288, 1291, 1300, 1323, 1329, 1338, 1352, 1354, 1365, 1381, 1388, 1393, 1401, 1408, 1411, 1414, 1418, 1426, 1453, 1455, 1486, 1489, 1492, 1492, 1500, 1509, 1510, 1514, 1519, 1520, 1529, 1616, 1644, 1649, 1657, 1663, 2319, 2944, 2973, 3006, 3024, 3027, 3033, 3039, 3041, 3047, 3055, 3078, 3079, 3082, 3089, 3091, 3098, 3105, 3109, 3140, 3183, 3200, 3203, 3207, 3481, 3484, 3518, 3551, 3576, 3577, 3645
Zero-point energy: 299.2 kcal/mol
Entropy at 298.15 K (vibrations below 60 cm^-1 counted as 60): 690.1 J/(mol K)
Rotational constants (GHz): 0.369, 0.129, 0.105

54
CNC[C@@H]1C[C@@H](C)[C@H](N)CCC[C@@]1(N)Oc1cccc(C#CN)c1 C19H30N4O
H -0.3485 -0.8200 -2.1921
H -0.5063 2.8625 -2.8854
H -2.9195 -2.3552 2.4154
C -1.2815 1.1102 -2.2744
H -5.1045 0.8726 -0.4091
H -5.0353 -0.5288 -1.4830
H -3.8511 0.2033 2.3055
O 1.2891 -0.1257 -0.8699
H -1.8024 0.8252 -3.2012
H -2.7119 0.5753 0.1601
H 1.2980 0.5908 -3.1501
H -4.1458 0.9382 -1.8775
C 2.3474 0.4072 -0.1894
C -4.4500 0.2893 -1.0566
N -0.3149 1.2857 0.3215
H 1.4890 2.2011 -3.8380
H 4.0178 3.3218 0.2320
H 2.0380 2.3797 -0.9544
H 6.2444 -3.1998 3.6022
C -0.0776 0.0153 -0.2782
C 2.6589 1.7611 -0.3220
C 3.7727 2.2738 0.3341
H -0.0636 -2.0490 0.2979
H 2.9326 -1.4779 0.6374
H -2.0220 -1.9533 -0.9455
H 5.4510 1.8539 1.6111
H -0.0967 2.0183 -0.3442
H -5.2294 -0.0254 1.4885
H -2.2067 -2.7884 0.8848
N -4.4339 -0.5105 1.8817
C -2.2631 -0.9482 -1.2867
C 4.5828 1.4537 1.1081
C 0.7606 1.4404 -3.5634
C -2.5151 -1.9370 1.4935
H -1.9852 1.6867 -1.6721
N -0.1406 1.9802 -2.5513
C 3.1635 -0.4245 0.5722
H -4.3511 -1.9499 0.4076
C -1.2801 -1.0908 1.8270
H -2.7524 -1.0799 -2.2559
H 0.2339 1.1175 -4.4708
H 7.0935 -1.8802 4.1516
C 4.2880 0.0908 1.2265
C -3.2367 -0.2613 -0.3102
C -0.1402 -1.0792 0.7943
N 6.6587 -2.3159 3.3541
H 0.7896 -0.9567 1.3537
C -3.6767 -1.1954 0.8274
H 0.2570 1.4127 1.1466
C 5.1235 -0.7685 2.0041
C 5.8232 -1.4942 2.6702
H -0.8511 -1.4962 2.7444
H -1.5661 -0.0636 2.0630
C -0.9530 -0.1918 -1.5350

CNC[C@@H]1C[C@@H](C)[C@H](N)CCC[C@]1(N)Oc1cccc(C#CN)c1, C19H30N4O:

Harmonic vibrations (cm^-1): 8, 24, 42, 52, 64, 71, 83, 95, 105, 112, 140, 158, 170, 188, 219, 236, 250, 258, 263, 266, 273, 276, 287, 310, 330, 349, 371, 390, 401, 416, 433, 439, 449, 461, 465, 475, 496, 522, 531, 544, 571, 594, 621, 646, 673, 694, 721, 730, 783, 810, 821, 838, 854, 877, 884, 892, 904, 915, 917, 928, 934, 949, 986, 989, 1000, 1011, 1016, 1042, 1059, 1067, 1068, 1081, 1092, 1102, 1109, 1124, 1141, 1145, 1161, 1164, 1176, 1182, 1195, 1209, 1216, 1234, 1239, 1273, 1278, 1286, 1290, 1301, 1306, 1331, 1340, 1349, 1353, 1355, 1372, 1379, 1384, 1389, 1393, 1405, 1413, 1428, 1430, 1454, 1459, 1483, 1486, 1492, 1496, 1498, 1501, 1511, 1519, 1520, 1524, 1526, 1617, 1644, 1649, 1655, 1660, 2320, 2966, 2977, 2988, 3004, 3015, 3027, 3030, 3038, 3041, 3045, 3055, 3075, 3077, 3084, 3092, 3094, 3119, 3124, 3138, 3184, 3200, 3207, 3209, 3464, 3479, 3497, 3552, 3568, 3584, 3646
Zero-point energy: 298.8 kcal/mol
Entropy at 298.15 K (vibrations below 60 cm^-1 counted as 60): 696.5 J/(mol K)
Rotational constants (GHz): 0.332, 0.131, 0.103

54
CNC[C@@H]1C[C@@H](C)[C@H](N)CCC[C@]1(N)Oc1cccc(C#CN)c1 C19H30N4O
N -1.0036 2.0492 4.5807
H -3.9811 1.3708 2.1981
H -3.4968 -4.1426 -0.4149
C 0.7710 -0.5290 -2.2539
H -0.7090 1.7628 0.5306
H 1.1711 1.2778 0.1860
H 2.4803 0.4335 2.3178
H -3.3706 1.4027 3.8623
H -2.3666 -2.7635 1.1080
H -0.3442 1.8044 5.3085
C -1.2438 -0.3238 0.7805
H -2.4539 -0.7023 -0.9481
H 0.7667 2.4098 2.2514
N 5.4232 2.7784 -4.6824
H -4.4810 -2.6869 -0.1591
C 1.7439 0.3952 -2.6201
H 6.1668 2.4117 -5.2543
H 1.3072 -2.1833 -0.2588
H -0.8124 0.2270 3.6461
C 2.6129 -1.1626 -4.2481
C -2.4293 -1.0088 0.0983
C -1.8316 1.6179 2.3594
C -3.1645 1.0614 2.8512
H -3.3509 -0.6356 0.5664
C 2.6736 0.0862 -3.6184
H -2.3960 1.4424 0.3037
H 5.7867 3.3308 -3.9224
H 1.7674 1.3619 -2.1390
H -3.1425 -0.0307 2.8646
H 1.5804 -3.0315 -4.3857
H -1.1343 -0.7636 1.7757
H 1.1136 -0.6175 2.5546
O -0.1709 -0.1963 -1.3190
C -0.7174 1.2807 3.3630
H -0.0739 -2.4607 -2.6163
C 1.6308 -2.0741 -3.8860
H -0.2995 -2.5668 -0.0507
C 1.4124 0.3376 2.1158
H 1.3181 1.6984 3.7459
N 0.4588 -1.9606 0.2434
C 1.2523 0.2709 0.5940
H 2.1614 -0.1549 0.1627
C 3.6707 1.0399 -3.9899
H -0.8688 3.0368 4.3948
H -1.9071 2.7125 2.3459
C -3.5196 -3.0611 -0.5328
C -1.5367 1.1786 0.9250
H -3.4640 -2.8350 -1.5970
C 0.7071 -1.7667 -2.8926
N -2.3725 -2.4673 0.1387
H 3.3277 -1.4019 -5.0218
C 0.7197 1.4963 2.8546
C 0.0962 -0.5892 0.0776
C 4.5225 1.8408 -4.2939

CNC[C@@H]1C[C@@H](O)OCN1, C6H14N2O2:

Harmonic vibrations (cm^-1): 72, 100, 126, 169, 184, 251, 309, 318, 344, 366, 395, 477, 514, 549, 618, 741, 816, 842, 871, 890, 934, 957, 996, 1006, 1056, 1083, 1119, 1131, 1144, 1160, 1190, 1193, 1221, 1234, 1263, 1278, 1311, 1331, 1373, 1387, 1400, 1416, 1423, 1449, 1460, 1477, 1494, 1496, 1504, 1512, 1521, 1525, 2897, 2960, 3039, 3049, 3062, 3065, 3066, 3069, 3104, 3122, 3145, 3478, 3528, 3831
Zero-point energy: 135.0 kcal/mol
Entropy at 298.15 K (vibrations below 60 cm^-1 counted as 60): 411.0 J/(mol K)
Rotational constants (GHz): 3.049, 0.692, 0.627

24
CNC[C@@H]1C[C@@H](O)OCN1 C6H14N2O2
O 1.8261 -1.5755 1.4524
H 0.1958 -1.8838 2.5867
N -0.3711 -0.7699 0.9266
C -3.1126 1.1513 -1.4987
H -0.3936 1.2216 -1.8020
C -0.8243 0.5186 -1.0847
H -1.0177 -0.4194 -1.6372
H 1.3659 -1.0837 -1.2097
H -3.3348 0.1819 -1.9660
O 2.8634 0.4987 1.2513
H -0.5806 -1.6135 0.4007
C 0.1824 0.2340 0.0094
C 1.5234 -0.2292 -0.5473
N -2.0339 1.0911 -0.5298
C 2.4493 -0.6661 0.5761
H 0.7517 -0.1905 2.5477
H -4.0168 1.5195 -1.0189
H 3.3120 -1.2089 0.1878
H 3.4587 0.2266 1.9540
H -2.8481 1.8488 -2.2936
C 0.5762 -1.0881 1.9539
H -2.3073 0.5287 0.2658
H 0.3263 1.1455 0.5932
H 2.0095 0.5624 -1.1175

CNC[C@@H]1CC[C@H](C(C)=O)C1, C9H17NO:

Harmonic vibrations (cm^-1): 9, 61, 93, 104, 129, 143, 182, 247, 262, 288, 301, 341, 418, 432, 546, 597, 609, 695, 749, 799, 832, 887, 915, 927, 955, 975, 986, 1006, 1020, 1038, 1084, 1105, 1120, 1153, 1166, 1180, 1196, 1209, 1220, 1245, 1271, 1303, 1306, 1321, 1347, 1352, 1380, 1385, 1403, 1411, 1460, 1474, 1486, 1487, 1492, 1494, 1502, 1507, 1516, 1526, 1768, 2933, 2970, 3029, 3036, 3041, 3045, 3047, 3059, 3069, 3073, 3091, 3100, 3112, 3113, 3121, 3161, 3523
Zero-point energy: 158.6 kcal/mol
Entropy at 298.15 K (vibrations below 60 cm^-1 counted as 60): 456.1 J/(mol K)
Rotational constants (GHz): 2.553, 0.514, 0.488

28
CNC[C@@H]1CC[C@H](C(C)=O)C1 C9H17NO
H -0.1852 0.4646 -1.3405
C -1.4797 -1.0970 -0.6085
C 4.1006 0.5502 -0.8420
H 2.4412 -0.2287 -1.6977
C -3.9029 0.8129 0.4910
H -0.1224 -0.8736 2.2517
C 1.9779 0.1560 0.2320
C -2.3982 0.8763 0.5716
H 2.4881 0.0672 1.1950
H -4.2968 0.6169 1.4897
H 1.0099 -1.7333 0.3759
H 4.6645 0.4111 0.0801
H -4.2984 1.7555 0.1257
H -2.2760 -0.8574 -1.3141
H -0.1085 0.7710 1.6158
H -1.4518 -2.1819 -0.4977
C -0.2635 -0.2756 1.3530
H 4.7334 0.2407 -1.6712
H 0.3035 -1.1545 -1.8707
H -2.3172 -1.0757 1.4087
N 2.9060 -0.2781 -0.8004
C -0.1107 -0.5843 -1.0395
C 0.7196 -0.6882 0.2406
C -1.6843 -0.4455 0.7829
H 1.6902 1.2144 0.1202
O -1.8006 1.9231 0.4423
H 3.8863 1.6221 -0.9456
H -4.2253 -0.0082 -0.1486

CNC[C@@H]1CCOC1, C6H13NO:

Harmonic vibrations (cm^-1): 67, 104, 146, 176, 238, 255, 324, 372, 503, 696, 762, 816, 822, 856, 926, 939, 976, 980, 1013, 1033, 1094, 1106, 1142, 1156, 1175, 1202, 1223, 1247, 1264, 1277, 1305, 1334, 1360, 1382, 1388, 1411, 1460, 1492, 1498, 1504, 1514, 1523, 1526, 1532, 2923, 2964, 2993, 3027, 3032, 3066, 3068, 3079, 3095, 3110, 3122, 3131, 3525
Zero-point energy: 120.4 kcal/mol
Entropy at 298.15 K (vibrations below 60 cm^-1 counted as 60): 376.7 J/(mol K)
Rotational constants (GHz): 3.455, 1.421, 1.365

21
CNC[C@@H]1CCOC1 C6H13NO
H 0.8135 -0.2653 -3.0438
H -1.6540 0.5624 1.1105
H 0.3956 -1.5612 -1.9026
H 0.0205 -0.9510 3.1338
C 1.2809 1.1777 -0.6325
O 1.6008 -0.1086 -1.1398
C -0.2215 1.1383 -0.3784
H -0.1014 1.0720 1.7676
H -1.0408 0.9680 -2.3855
H 1.5300 1.9519 -1.3679
C 0.5326 -0.4883 -2.0116
H -1.5393 -1.4932 2.5052
H -0.1232 -2.5255 2.3282
C -0.5732 0.4928 0.9566
H -1.5298 -0.3412 -1.3021
H -0.6384 2.1459 -0.3888
C -0.4662 -1.4933 2.3119
H 1.8767 1.3403 0.2648
H 0.7594 -1.0222 0.7496
N -0.2137 -0.9136 1.0057
C -0.7083 0.3141 -1.5811

CNC[C@@H]1CO[C@@]2(Cl)[C@@H]1C[C@]2(O)Cl, C8H13Cl2NO2:

Harmonic vibrations (cm^-1): 15, 62, 86, 102, 146, 157, 182, 215, 224, 248, 306, 312, 333, 371, 376, 405, 435, 525, 562, 589, 664, 734, 787, 806, 858, 910, 947, 964, 987, 996, 1010, 1023, 1060, 1081, 1106, 1129, 1143, 1156, 1168, 1188, 1198, 1208, 1235, 1259, 1286, 1294, 1322, 1332, 1353, 1381, 1398, 1423, 1462, 1478, 1492, 1502, 1517, 1526, 1533, 2947, 2975, 3025, 3043, 3051, 3079, 3092, 3129, 3138, 3141, 3170, 3513, 3804
Zero-point energy: 132.5 kcal/mol
Entropy at 298.15 K (vibrations below 60 cm^-1 counted as 60): 485.0 J/(mol K)
Rotational constants (GHz): 1.183, 0.349, 0.319

26
CNC[C@@H]1CO[C@@]2(Cl)[C@@H]1C[C@]2(O)Cl C8H13Cl2NO2
C -0.7620 -0.7633 -1.1328
C -2.6375 -0.8814 -2.6449
C 1.8776 0.6657 -0.0815
H 2.1022 2.7118 2.4341
H -3.7197 -0.9788 -2.6883
N -2.2104 -0.7771 -1.2580
H 1.6933 -1.4595 0.5402
H -0.2888 -1.6453 -1.5908
H 1.2091 1.3806 -0.5570
H -2.5777 -1.5631 -0.7361
C 2.2855 1.1790 1.3070
H -2.3605 0.0303 -3.1731
H -0.9130 1.4377 0.3413
C 1.2162 0.2089 1.9206
O 2.1089 2.5232 1.4905
Cl 3.9594 0.6735 1.7098
H -1.8922 0.4544 1.4398
Cl 1.6235 -0.6904 3.3895
H 2.6986 0.4200 -0.7452
C 1.1330 -0.5308 0.5760
C -0.3585 -0.6631 0.3233
H -0.3921 0.1106 -1.6756
O 0.0018 0.8546 2.1076
H -2.1869 -1.7295 -3.1758
C -0.8995 0.5817 1.0199
H -0.7103 -1.5499 0.8596